**Computed deprotonation enthalpies (isolated molecules, 298.15 K, machine-learned potential, ±1.9 kJ/mol)**

**NC(=O)C1CCC(N)C1**

ion formed: atom; deprotonation enthalpy (kJ/mol)
- [NH-]C(=O)C1CCC(N)C1: N; 1493.1
- NC(=O)[C-]1CCC(N)C1: C; 1568.8

**NC1CCC(C2CC2)C1**

- [NH-]C1CCC(C2CC2)C1: N; 1642.7

**NC1CCC(Cl)C1**

- [NH-]C1CCC(Cl)C1: N; 1618.6

**NCC1CCC(Br)C1**

- [NH-]CC1CCC(Br)C1: N; 1618.8

**NCC1CCC(CN)C1**

- [NH-]CC1CCC(CN)C1: N; 1648.3

**NCC1CCC(F)C1**

- [NH-]CC1CCC(F)C1: N; 1628.0

**NCC1CCC(O)C1**

- NCC1CCC([O-])C1: O; 1569.7

**aminomethylcyclopentane (NCC1CCCC1)**

- [NH-]CC1CCCC1: N; 1654.2